Electron affinities of radicals, computed (gas phase, 298.15 K, ±0.4 kcal/mol)

| radical | anion | electron affinity (kcal/mol) |
| --- | --- | --- |
| O=C(O)[CH]C=CCS | O=C(O)[CH-]C=CCS | 48.1 |
| [CH2]S(=O)C=CCS | [CH2-]S(=O)C=CCS | 49.1 |
| C[Si](C)(C)C=CC[S] | C[Si](C)(C)C=CC[S-] | 51.4 |
| O=C(O)CC=CC[S] | O=C(O)CC=CC[S-] | 51.7 |
| Cc1ccc(C=CC[S])cc1 | Cc1ccc(C=CC[S-])cc1 | 52.4 |
| O=C(O)C=CC[S] | O=C(O)C=CC[S-] | 58.4 |
| FC(F)(F)C=CC[S] | FC(F)(F)C=CC[S-] | 58.6 |
| CS(=O)C=CC[S] | CS(=O)C=CC[S-] | 59.9 |
| O=CC=CC[S] | O=CC=CC[S-] | 60.7 |
| NC(=O)C=CC[S] | NC(=O)C=CC[S-] | 63.3 |
| [NH]C(=O)C=CCS | [NH-]C(=O)C=CCS | 73.2 |
| [O]C(=O)C=CCS | O=C([O-])C=CCS | 85.6 |
| [O]C(=O)CC=CCS | O=C([O-])CC=CCS | 87.6 |